Deprotonation enthalpies (computed, isolated molecules, 298.15 K, from a machine-learned potential, ±2 kJ/mol):

CCC1CCN(S)C1

ion formed,atom,deprotonation enthalpy (kJ/mol)
CCC1CCN([S-])C1,S,1479

CCN1CCC(C#N)C1

ion formed,atom,deprotonation enthalpy (kJ/mol)
CCN1CC[C-](C#N)C1,C,1564

CCN1CCC(C=O)C1

ion formed,atom,deprotonation enthalpy (kJ/mol)
CCN1CC[C-](C=O)C1,C,1518

CCN1CCC(CN)C1

ion formed,atom,deprotonation enthalpy (kJ/mol)
CCN1CCC(C[NH-])C1,N,1643

CCN1CCC(CO)C1

ion formed,atom,deprotonation enthalpy (kJ/mol)
CCN1CCC(C[O-])C1,O,1567